A relaxed molecule, calculated positions (bohr). Atoms in the order of the SMILES, hydrogens last

Positions:
C1 1.671 -4.222 1.932
C2 -1.096 -4.149 1.337
O3 -2.500 -5.914 1.733
N4 -2.148 -1.978 0.278
C5 -1.158 0.335 -0.380
N6 -2.865 1.942 -1.332
C7 -1.980 4.201 -1.989
C8 0.533 4.895 -1.723
C9 2.086 3.044 -0.711
Cl10 5.256 3.666 -0.281
N11 1.300 0.779 -0.035
H12 2.792 -3.876 0.247
H13 2.074 -6.078 2.703
H14 2.167 -2.753 3.279
H15 -4.019 -2.134 -0.047
H16 -3.346 5.513 -2.760
H17 1.235 6.730 -2.255

Bonds of each atom but hydrogen, with their lengths:
C1: C2 2.831, H12 2.053, H13 2.050, H14 2.054
C2: C1 2.831, O3 2.290, N4 2.635
O3: C2 2.290
N4: C2 2.635, C5 2.601, H15 1.905
C5: N4 2.601, N6 2.530, N11 2.521
N6: C5 2.530, C7 2.514
C7: N6 2.514, C8 2.621, H16 2.045
C8: C7 2.621, C9 2.620, H17 2.035
C9: C8 2.620, Cl10 3.259, N11 2.491
Cl10: C9 3.259
N11: C5 2.521, C9 2.491

Double bond: C2=O3
Aromatic bonds: C5:N6, C5:N11, N6:C7, C7:C8, C8:C9, C9:N11

SMILES: CC(=O)Nc1nccc(Cl)n1